Conformers (calculated, isolated molecules, atoms numbered as in the SMILES, hydrogens last, ±0.4 kJ/mol)

**CN(C=O)CC=O**

conformer	shape	relative energy (kJ/mol)
1	C1-N2-C3-O4 173°; C1-N2-C5-C6 -74°; N2-C5-C6-O7 1°	0.0
2	C1-N2-C3-O4 -2°; C1-N2-C5-C6 -70°; N2-C5-C6-O7 -5°	6.3

**N#Cc1ccnc2cc(/C=C\C[C@]3(CCO)O[C@H]3CO)cnc12**

conformer	shape	relative energy (kJ/mol)
1	C8-C9-C10-C11 -43°; C10-C11-C12-C13 -126°; C11-C12-C13-C14 60°; C12-C13-C14-C15 54°; C13-C14-C15-O16 55°; hydrogen bond O20-H···O17 2.13 Å	0.0
2	C8-C9-C10-C11 132°; C10-C11-C12-C13 -109°; C11-C12-C13-C14 68°; C12-C13-C14-C15 82°; C13-C14-C15-O16 -66°	1.8
3	C8-C9-C10-C11 -52°; C10-C11-C12-C13 -119°; C11-C12-C13-C14 62°; C12-C13-C14-C15 79°; C13-C14-C15-O16 -66°	2.2
4	C8-C9-C10-C11 -138°; C10-C11-C12-C13 -108°; C11-C12-C13-C14 180°; C12-C13-C14-C15 66°; C13-C14-C15-O16 57°	2.9
5	C8-C9-C10-C11 -39°; C10-C11-C12-C13 -138°; C11-C12-C13-C14 -90°; C12-C13-C14-C15 55°; C13-C14-C15-O16 55°; hydrogen bond O16-H···O20 1.94 Å	2.9